**Computed bond lengths and angles (gas phase, atoms numbered as in the SMILES, hydrogens last)**

**CS(=O)(=O)[C@@]12CC[C@@H]1CCC[C@@H](C(=O)Nc1ccnnc1)O2**

| bond | length (Å) |
| --- | --- |
| C1-S2 | 1.764 |
| S2=O3 | 1.437 |
| S2=O4 | 1.434 |
| S2-C5 | 1.800 |
| C5-C6 | 1.544 |
| C6-C7 | 1.547 |
| C7-C8 | 1.552 |
| C8-C9 | 1.525 |
| C9-C10 | 1.530 |
| C10-C11 | 1.525 |
| C11-C12 | 1.515 |
| C12-C13 | 1.530 |
| C13=O14 | 1.215 |
| C13-N15 | 1.363 |
| N15-C16 | 1.392 |
| C16:C17 | 1.381 |
| C17:C18 | 1.394 |
| C18:N19 | 1.328 |
| N19:N20 | 1.337 |
| N20:C21 | 1.322 |
| C12-O22 | 1.421 |
| C8-C5 | 1.550 |
| C21:C16 | 1.404 |
| O22-C5 | 1.400 |

| angle | value (degrees) |
| --- | --- |
| C1-S2-O3 | 108.5 |
| C1-S2-O4 | 108.6 |
| C1-S2-C5 | 103.8 |
| O3-S2-O4 | 120.2 |
| O3-S2-C5 | 106.8 |
| O4-S2-C5 | 107.7 |
| S2-C5-C6 | 111.5 |
| S2-C5-C8 | 117.3 |
| S2-C5-O22 | 102.1 |
| C6-C5-C8 | 90.2 |
| C6-C5-O22 | 119.4 |
| C8-C5-O22 | 117.0 |
| C5-C6-C7 | 89.2 |
| C6-C7-C8 | 90.0 |

**CS(=O)(=O)[C@@]12CC[C@H]1CCC[C@@H](C(=O)Nc1ccnnc1)O2**

| bond | length (Å) |
| --- | --- |
| C1-S2 | 1.770 |
| S2=O3 | 1.434 |
| S2=O4 | 1.445 |
| S2-C5 | 1.833 |
| C5-C6 | 1.549 |
| C6-C7 | 1.547 |
| C7-C8 | 1.541 |
| C8-C9 | 1.507 |
| C9-C10 | 1.526 |
| C10-C11 | 1.530 |
| C11-C12 | 1.539 |
| C12-C13 | 1.528 |
| C13=O14 | 1.214 |
| C13-N15 | 1.367 |
| N15-C16 | 1.389 |
| C16:C17 | 1.382 |
| C17:C18 | 1.394 |
| C18:N19 | 1.329 |
| N19:N20 | 1.337 |
| N20:C21 | 1.322 |
| C12-O22 | 1.445 |
| C8-C5 | 1.539 |
| C21:C16 | 1.404 |
| O22-C5 | 1.389 |

| angle | value (degrees) |
| --- | --- |
| C1-S2-O3 | 109.6 |
| C1-S2-O4 | 105.4 |
| C1-S2-C5 | 102.3 |
| O3-S2-O4 | 119.1 |
| O3-S2-C5 | 110.3 |
| O4-S2-C5 | 108.8 |
| S2-C5-C6 | 108.5 |
| S2-C5-C8 | 116.6 |
| S2-C5-O22 | 105.5 |
| C6-C5-C8 | 87.4 |
| C6-C5-O22 | 118.9 |
| C8-C5-O22 | 119.3 |
| C5-C6-C7 | 88.1 |
| C6-C7-C8 | 87.4 |

**C[S@@](=O)C[C@H]([SiH3])Br**

| bond | length (Å) |
| --- | --- |
| C1-S2 | 1.794 |
| S2=O3 | 1.488 |
| S2-C4 | 1.806 |
| C4-C5 | 1.516 |
| C5-Si6 | 1.904 |
| C5-Br7 | 1.963 |

| angle | value (degrees) |
| --- | --- |
| C1-S2-O3 | 107.0 |
| C1-S2-C4 | 95.9 |
| O3-S2-C4 | 104.0 |
| S2-C4-C5 | 111.0 |
| C4-C5-Si6 | 119.9 |
| C4-C5-Br7 | 109.9 |
| Si6-C5-Br7 | 107.1 |

**C[Si](C)(C)c1cnnn1/C=N/O**

| bond | length (Å) |
| --- | --- |
| C1-Si2 | 1.862 |
| Si2-C3 | 1.862 |
| Si2-C4 | 1.867 |
| Si2-C5 | 1.880 |
| C5:C6 | 1.378 |
| C6:N7 | 1.365 |
| N7:N8 | 1.290 |
| N8:N9 | 1.359 |
| N9-C10 | 1.391 |
| C10=N11 | 1.270 |
| N11-O12 | 1.398 |
| N9:C5 | 1.370 |

| angle | value (degrees) |
| --- | --- |
| C1-Si2-C3 | 112.2 |
| C1-Si2-C4 | 109.3 |
| C1-Si2-C5 | 111.2 |
| C3-Si2-C4 | 109.3 |
| C3-Si2-C5 | 110.6 |
| C4-Si2-C5 | 103.9 |
| Si2-C5-C6 | 127.0 |
| Si2-C5-N9 | 131.4 |
| C6-C5-N9 | 101.6 |
| C5-C6-N7 | 110.6 |
| C6-N7-N8 | 108.5 |
| N7-N8-N9 | 107.4 |
| N8-N9-C10 | 116.2 |
| N8-N9-C5 | 111.8 |